## Bonds broken and formed, computed (isolated molecules, 298.15 K, bond dissociation enthalpies in kJ/mol, from a machine-learned potential, ±1.9 kJ/mol)

CCc1ccc(Br)o1 + [H][H] (hydrogen) → C (methane) + Cc1ccc(Br)o1; broken C-C in CCc1ccc(Br)o1 312, H-H in [H][H] (hydrogen) 435; formed C-H in C (methane) 438, C-H in Cc1ccc(Br)o1 363; ΔH 747 - 801 = -54 kJ/mol